Reaction energies (computed, gas phase, 298.15 K, ±0.6 kcal/mol)

reaction: reaction enthalpy (kcal/mol); ΔG (kcal/mol); log10 K
COc1ccc(CN=C=N)cc1 + C (methane) = CN=C=N + COc1ccc(C)cc1: 4.3; 1.3; -0.9
COc1ccc(CN=C=N)cc1 + O[N+](=O)[O-] (nitric acid) = COc1ccc(CN=C=N)c([N+](=O)[O-])c1 + O (water): -28.1; -25.9; 19.0
COc1ccc(CN=C=N)cc1 + ClCl (chlorine) = COc1ccc(C(Cl)N=C=N)cc1 + Cl (hydrogen chloride): -29.6; -28.7; 21.0
COc1ccc(CN=C=N)cc1 + ClCl (chlorine) = COc1ccc(CN=C=N)c(Cl)c1 + Cl (hydrogen chloride): -29.2; -28.2; 20.6
COc1ccc(CN=C=N)cc1 + O[N+](=O)[O-] (nitric acid) = COc1ccc(CN=C=N)cc1[N+](=O)[O-] + O (water): -23.8; -22.2; 16.3
COc1ccc(CN=C=N)cc1 + ClCl (chlorine) = COc1ccc(CN=C=N)cc1Cl + Cl (hydrogen chloride): -27.4; -26.7; 19.6
COc1ccc(CN=C=N)cc1 + ClCl (chlorine) = N=C=NCc1ccc(OCCl)cc1 + Cl (hydrogen chloride): -30.0; -29.2; 21.4
Cc1ccc(CN=C=N)cc1 + O[N+](=O)[O-] (nitric acid) = Cc1ccc(CN=C=N)cc1[N+](=O)[O-] + O (water): -27.6; -24.9; 18.3
Cc1ccc(CN=C=N)cc1 + ClCl (chlorine) = N=C=NCc1ccc(CCl)cc1 + Cl (hydrogen chloride): -27.1; -26.0; 19.1
Cc1ccc(CN=C=N)cc1 + O[N+](=O)[O-] (nitric acid) = Cc1ccc(CN=C=N)c([N+](=O)[O-])c1 + O (water): -28.4; -26.3; 19.3
Cc1ccc(CN=C=N)cc1 + ClCl (chlorine) = Cc1ccc(CN=C=N)cc1Cl + Cl (hydrogen chloride): -30.0; -28.8; 21.1
Cc1ccc(CN=C=N)cc1 + ClCl (chlorine) = Cc1ccc(CN=C=N)c(Cl)c1 + Cl (hydrogen chloride): -29.4; -28.3; 20.7
Cc1ccc(CN=C=N)cc1 + ClCl (chlorine) = Cc1ccc(C(Cl)N=C=N)cc1 + Cl (hydrogen chloride): -29.6; -28.6; 20.9
Cc1ccc(CN=C=N)cc1 + C (methane) = CN=C=N + Cc1ccc(C)cc1: 4.0; 1.5; -1.1
N#CCCN=C=N + C (methane) = CC#N (acetonitrile) + CCN=C=N: 1.5; 0.0; 0.0
N#CCCN=C=N + C (methane) = CCC#N + CN=C=N: 4.0; 1.5; -1.1
N#CCCN=C=N + ClCl (chlorine) = N#CCC(Cl)N=C=N + Cl (hydrogen chloride): -29.0; -28.2; 20.7
N#CCCN=C=N + ClCl (chlorine) = N#CC(Cl)CN=C=N + Cl (hydrogen chloride): -23.4; -22.9; 16.8
N#CCCN=C=N + O (water) = N=C=NCCC(N)=O: -18.4; -7.4; 5.4
N#CCN=C=N + C (methane) = C#N (hydrogen cyanide) + CCN=C=N: 4.2; 4.0; -2.9
N#CCN=C=N + ClCl (chlorine) = N#CC(Cl)N=C=N + Cl (hydrogen chloride): -23.4; -22.7; 16.6
N#CCN=C=N + O (water) = N=C=NCC(N)=O: -22.4; -11.1; 8.1
N#CCN=C=N + C (methane) = CC#N (acetonitrile) + CN=C=N: -2.0; -3.2; 2.3
N#Cc1ccc(CN=C=N)cc1 + ClCl (chlorine) = N#Cc1ccc(CN=C=N)cc1Cl + Cl (hydrogen chloride): -27.1; -26.4; 19.4
N#Cc1ccc(CN=C=N)cc1 + O[N+](=O)[O-] (nitric acid) = N#Cc1ccc(CN=C=N)cc1[N+](=O)[O-] + O (water): -23.4; -21.6; 15.9
N#Cc1ccc(CN=C=N)cc1 + ClCl (chlorine) = N#Cc1ccc(C(Cl)N=C=N)cc1 + Cl (hydrogen chloride): -29.2; -28.1; 20.6
N#Cc1ccc(CN=C=N)cc1 + ClCl (chlorine) = N#Cc1ccc(CN=C=N)c(Cl)c1 + Cl (hydrogen chloride): -28.8; -28.0; 20.5
N#Cc1ccc(CN=C=N)cc1 + C (methane) = C#N (hydrogen cyanide) + Cc1ccc(CN=C=N)cc1: 8.5; 7.4; -5.4
N#Cc1ccc(CN=C=N)cc1 + O (water) = N=C=NCc1ccc(C(N)=O)cc1: -17.5; -6.1; 4.5
N#Cc1ccc(CN=C=N)cc1 + C (methane) = CN=C=N + Cc1ccc(C#N)cc1: 2.8; -0.1; 0.1
N#Cc1ccc(CN=C=N)cc1 + O[N+](=O)[O-] (nitric acid) = N#Cc1ccc(CN=C=N)c([N+](=O)[O-])c1 + O (water): -25.4; -23.1; 16.9
N=C=NCB(O)O + ClCl (chlorine) = N=C=NC(Cl)B(O)O + Cl (hydrogen chloride): -27.6; -27.0; 19.8
N=C=NCC(=O)O + CO (methanol) = COC(=O)CN=C=N + O (water): -5.2; -4.0; 2.9
N=C=NCC(=O)O + C (methane) = CC(=O)O (acetic acid) + CN=C=N: 1.9; -0.9; 0.7
N=C=NCC(=O)O + ClCl (chlorine) = N=C=NC(Cl)C(=O)O + Cl (hydrogen chloride): -25.7; -25.0; 18.3
N=C=NCC(=O)O = CN=C=N + O=C=O (carbon dioxide): -7.2; -18.0; 13.2
N=C=NCC(=O)O + CN (methylamine) = CNC(=O)CN=C=N + O (water): -8.6; -8.1; 5.9
N=C=NCC(=O)O + C (methane) = CCN=C=N + O=CO (formic acid): 7.5; 5.4; -4.0
N=C=NCC(F)(F)F + C (methane) = CCN=C=N + FC(F)F (fluoroform): 5.9; 4.1; -3.0
N=C=NCC(F)(F)F + ClCl (chlorine) = N=C=NC(Cl)C(F)(F)F + Cl (hydrogen chloride): -25.4; -24.6; 18.0
N=C=NCC(F)(F)F + C (methane) = CC(F)(F)F + CN=C=N: -0.4; -2.2; 1.6
N=C=NCC(F)F + ClCl (chlorine) = N=C=NC(Cl)C(F)F + Cl (hydrogen chloride): -26.7; -26.0; 19.1
N=C=NCC(F)F + ClCl (chlorine) = N=C=NCC(F)(F)Cl + Cl (hydrogen chloride): -28.9; -28.0; 20.5
N=C=NCC(F)F + C (methane) = CCN=C=N + FCF: 7.3; 5.4; -4.0
N=C=NCC(F)F + C (methane) = CC(F)F + CN=C=N: 1.7; -0.7; 0.5
N=C=NCC(N)=O + O (water) = N (ammonia) + N=C=NCC(=O)O: 2.6; 3.0; -2.2
N=C=NCC(N)=O + ClCl (chlorine) = N=C=NC(Cl)C(N)=O + Cl (hydrogen chloride): -26.4; -25.4; 18.6
N=C=NCC(N)=O + C (methane) = CCN=C=N + NC=O (formamide): 8.4; 6.2; -4.5
N=C=NCC(N)=O + C (methane) = CC(N)=O (acetamide) + CN=C=N: 4.4; 1.0; -0.7
N=C=NCC1CO1 + ClCl (chlorine) = N=C=NCC1(Cl)CO1 + Cl (hydrogen chloride): -31.3; -30.7; 22.5
N=C=NCC1CO1 + ClCl (chlorine) = N=C=NCC1OC1Cl + Cl (hydrogen chloride): -30.3; -29.9; 21.9
N=C=NCC1CO1 + C (methane) = CC1CO1 (methyloxirane) + CN=C=N: 4.1; 1.5; -1.1
N=C=NCC1CO1 + O (water) = N=C=NCC(O)CO: -23.8; -12.7; 9.3
N=C=NCC=O + OO (hydrogen peroxide) = N=C=NCC(=O)O + O (water): -87.8; -86.7; 63.6
N=C=NCC=O + NO (hydroxylamine) = N=C=NCC=NO + O (water): -12.0; -11.1; 8.2
N=C=NCC=O + C (methane) = CC=O (acetaldehyde) + CN=C=N: 2.9; 0.2; -0.1
N=C=NCC=O + ClCl (chlorine) = N=C=NC(Cl)C=O + Cl (hydrogen chloride): -27.4; -27.0; 19.8
N=C=NCC=O + CN (methylamine) = CN=CCN=C=N + O (water): -4.2; -3.3; 2.4
N=C=NCC=O + O (water) = N=C=NCC(O)O: -9.1; 2.3; -1.7
N=C=NCC=O + CO (methanol) = COC(O)CN=C=N: -13.7; -1.0; 0.8
N=C=NCC=O + C (methane) = C=O (formaldehyde) + CCN=C=N: 9.3; 7.8; -5.7